## Conformers of CC[C@H](Br)Cc1ccccc1 (calculated, gas phase, atoms numbered as in the SMILES, hydrogens last, ±0.004 eV)

| conformer | shape | energy above the lowest (eV) |
| --- | --- | --- |
| 1 | C1-C2-C3-Br4 -65°; C2-C3-C5-C6 -66°; C3-C5-C6-C7 -73° | 0.000 |
| 2 | C1-C2-C3-Br4 66°; C2-C3-C5-C6 -62°; C3-C5-C6-C7 -70° | 0.017 |
| 3 | C1-C2-C3-Br4 -63°; C2-C3-C5-C6 -172°; C3-C5-C6-C7 -103° | 0.022 |
| 4 | C1-C2-C3-Br4 -65°; C2-C3-C5-C6 54°; C3-C5-C6-C7 -90° | 0.040 |
| 5 | C1-C2-C3-Br4 68°; C2-C3-C5-C6 -168°; C3-C5-C6-C7 -100° | 0.044 |